## Calculated torsional profiles of CC(=O)[C@@H]1C=C1[N+](=O)[O-] (isolated molecules, the rest relaxed at each angle, atoms numbered as in the SMILES, hydrogens last, machine-learned potential, ±0.1 kcal/mol)

C1-C2-C4-C5 angle (degrees)	energy (kcal/mol)
0	2.0
30	0.5
60	0.9
90	2.8
120	3.8
150	1.8
180	0.2
210	0.1
240	1.0
270	3.4
300	5.6
330	4.6